Computed enthalpies of homolysis (isolated molecules, 298.15 K, machine-learned potential, ±2 kJ/mol):

**CC1CCCCO1**

bond: radicals formed | enthalpy of homolysis (kJ/mol)
C-C: [CH3] (methyl radical) + [CH]1CCCCO1 | 371.1
C-H: [CH2]C1CCCCO1 + [H] (hydrogen atom) | 430.0
C-H: C[C]1CCCCO1 + [H] (hydrogen atom) | 397.2
C-H: CC1[CH]CCCO1 + [H] (hydrogen atom) | 420.8
C-H: CC1C[CH]CCO1 + [H] (hydrogen atom) | 414.2
C-H: CC1CC[CH]CO1 + [H] (hydrogen atom) | 419.9
C-H: CC1CCC[CH]O1 + [H] (hydrogen atom) | 401.7

**CCC1CCCC(C)O1**

C-C: [CH3] (methyl radical) + [CH2]C1CCCC(C)O1 | 379.8
C-C: [CH2]C (ethyl radical) + CC1CCC[CH]O1 | 367.1
C-C: CCC1CCC[CH]O1 + [CH3] (methyl radical) | 371.4
C-H: [CH2]CC1CCCC(C)O1 + [H] (hydrogen atom) | 424.7
C-H: C[CH]C1CCCC(C)O1 + [H] (hydrogen atom) | 418.3
C-H: CC[C]1CCCC(C)O1 + [H] (hydrogen atom) | 398.3
C-H: CCC1[CH]CCC(C)O1 + [H] (hydrogen atom) | 420.7
C-H: CCC1C[CH]CC(C)O1 + [H] (hydrogen atom) | 413.8
C-H: CCC1CC[CH]C(C)O1 + [H] (hydrogen atom) | 420.9
C-H: CCC1CCC[C](C)O1 + [H] (hydrogen atom) | 397.4
C-H: [CH2]C1CCCC(CC)O1 + [H] (hydrogen atom) | 430.2

**CCC1CCCC(O)O1**

C-C: [CH3] (methyl radical) + [CH2]C1CCCC(O)O1 | 379.8
C-C: [CH2]C (ethyl radical) + OC1CCC[CH]O1 | 369.5
C-O: CCC1CCC[CH]O1 + [OH] (hydroxyl radical) | 416.6
C-H: [CH2]CC1CCCC(O)O1 + [H] (hydrogen atom) | 425.0
C-H: C[CH]C1CCCC(O)O1 + [H] (hydrogen atom) | 421.1
C-H: CC[C]1CCCC(O)O1 + [H] (hydrogen atom) | 402.3
C-H: CCC1[CH]CCC(O)O1 + [H] (hydrogen atom) | 420.4
C-H: CCC1C[CH]CC(O)O1 + [H] (hydrogen atom) | 416.1
C-H: CCC1CC[CH]C(O)O1 + [H] (hydrogen atom) | 428.2
C-H: CCC1CCC[C](O)O1 + [H] (hydrogen atom) | 393.8
O-H: CCC1CCCC([O])O1 + [H] (hydrogen atom) | 443.1

**CCC1CCCCO1**

C-C: [CH3] (methyl radical) + [CH2]C1CCCCO1 | 379.6
C-C: [CH2]C (ethyl radical) + [CH]1CCCCO1 | 366.9
C-H: [CH2]CC1CCCCO1 + [H] (hydrogen atom) | 424.7
C-H: C[CH]C1CCCCO1 + [H] (hydrogen atom) | 418.2
C-H: CC[C]1CCCCO1 + [H] (hydrogen atom) | 398.3
C-H: CCC1[CH]CCCO1 + [H] (hydrogen atom) | 420.6
C-H: CCC1C[CH]CCO1 + [H] (hydrogen atom) | 414.0
C-H: CCC1CC[CH]CO1 + [H] (hydrogen atom) | 419.8
C-H: CCC1CCC[CH]O1 + [H] (hydrogen atom) | 401.8

**COC1CCCC(C)O1**

C-O: [CH3] (methyl radical) + CC1CCCC([O])O1 | 353.1
C-O: C[O] (methoxy radical) + CC1CCC[CH]O1 | 380.3
C-C: COC1CCC[CH]O1 + [CH3] (methyl radical) | 374.3
C-H: [CH2]OC1CCCC(C)O1 + [H] (hydrogen atom) | 411.7
C-H: CO[C]1CCCC(C)O1 + [H] (hydrogen atom) | 399.3
C-H: COC1[CH]CCC(C)O1 + [H] (hydrogen atom) | 423.7
C-H: COC1C[CH]CC(C)O1 + [H] (hydrogen atom) | 416.8
C-H: COC1CC[CH]C(C)O1 + [H] (hydrogen atom) | 420.5
C-H: COC1CCC[C](C)O1 + [H] (hydrogen atom) | 400.2
C-H: [CH2]C1CCCC(OC)O1 + [H] (hydrogen atom) | 430.3

**COC1CCCC(N)O1**

C-O: [CH3] (methyl radical) + NC1CCCC([O])O1 | 353.0
C-O: C[O] (methoxy radical) + NC1CCC[CH]O1 | 378.7
C-N: COC1CCC[CH]O1 + [NH2] (amino radical) | 379.3
C-H: [CH2]OC1CCCC(N)O1 + [H] (hydrogen atom) | 404.4
C-H: CO[C]1CCCC(N)O1 + [H] (hydrogen atom) | 398.8
C-H: COC1[CH]CCC(N)O1 + [H] (hydrogen atom) | 423.7
C-H: COC1C[CH]CC(N)O1 + [H] (hydrogen atom) | 416.0
C-H: COC1CC[CH]C(N)O1 + [H] (hydrogen atom) | 420.9
C-H: COC1CCC[C](N)O1 + [H] (hydrogen atom) | 398.5
N-H: COC1CCCC([NH])O1 + [H] (hydrogen atom) | 428.6

**COC1CCCC(O)O1**

C-O: [CH3] (methyl radical) + [O]C1CCCC(O)O1 | 348.5
C-O: C[O] (methoxy radical) + OC1CCC[CH]O1 | 377.7
C-O: COC1CCC[CH]O1 + [OH] (hydroxyl radical) | 414.5
C-H: [CH2]OC1CCCC(O)O1 + [H] (hydrogen atom) | 407.1
C-H: CO[C]1CCCC(O)O1 + [H] (hydrogen atom) | 399.9
C-H: COC1[CH]CCC(O)O1 + [H] (hydrogen atom) | 424.1
C-H: COC1C[CH]CC(O)O1 + [H] (hydrogen atom) | 412.5
C-H: COC1CC[CH]C(O)O1 + [H] (hydrogen atom) | 421.9
C-H: COC1CCC[C](O)O1 + [H] (hydrogen atom) | 394.5
O-H: COC1CCCC([O])O1 + [H] (hydrogen atom) | 438.8

**COC1CCCCO1**

C-O: [CH3] (methyl radical) + [O]C1CCCCO1 | 352.8
C-O: C[O] (methoxy radical) + [CH]1CCCCO1 | 380.3
C-H: [CH2]OC1CCCCO1 + [H] (hydrogen atom) | 404.8
C-H: CO[C]1CCCCO1 + [H] (hydrogen atom) | 399.3
C-H: COC1[CH]CCCO1 + [H] (hydrogen atom) | 423.6
C-H: COC1C[CH]CCO1 + [H] (hydrogen atom) | 417.1
C-H: COC1CC[CH]CO1 + [H] (hydrogen atom) | 419.2
C-H: COC1CCC[CH]O1 + [H] (hydrogen atom) | 404.9